**Calculated tautomers (gas phase, 298.15 K, from a machine-learned potential, ±1.7 kJ/mol)**

tautomer A: tautomer B, ΔH (A to B) (kJ/mol), ΔG (A to B) (kJ/mol), B at equilibrium (%)
CC(=O)c1ccccc1: C=C(O)c1ccccc1, 51.6, 53.1, <1
NC=Cc1ccccc1: N=CCc1ccccc1, 5.7, 4.3, 15
CNc1cccc(O)c1: CNC1=CC(=O)C=CC1, 45.8, 43.9, <1
CNc1cccc(O)c1: CN=C1C=C(O)C=CC1, 98.9, 96.4, <1
CNc1cccc(O)c1: CN=C1C=CCC(O)=C1, 84.6, 83.4, <1
CNc1cccc(O)c1: CN=C1C=CC=C(O)C1, 93.2, 92.3, <1
C#CCc1ccccn1: C#CC=C1C=CC=CN1, 50.0, 50.4, <1